Reaction enthalpies from bond strengths (calculated, gas phase, 298.15 K, bond dissociation enthalpies in kJ/mol, machine-learned potential, ±2 kJ/mol)

COC(Cc1ccc(C#N)cc1)OC + Cl -> CCl + COC(O)Cc1ccc(C#N)cc1
Broken: C-O in COC(Cc1ccc(C#N)cc1)OC 349, Cl-H in Cl 431
Formed: C-Cl in CCl 350, O-H in COC(O)Cc1ccc(C#N)cc1 448
ΔH = 780 - 798 = -18 kJ/mol

COC(CSC)=NCCN + S -> CS + CSCC(O)=NCCN
Broken: C-O in COC(CSC)=NCCN 300, S-H in S 380
Formed: C-S in CS 311, O-H in CSCC(O)=NCCN 404
ΔH = 680 - 715 = -35 kJ/mol